## Computed tautomers (gas phase, 298.15 K, machine-learned potential, ±1.5 kJ/mol)

tautomer A: tautomer B | ΔH (A to B) (kJ/mol) | ΔG (A to B) (kJ/mol)
C=C(O)Oc1nccs1: CC(=O)Oc1nccs1 | -89.1 | -93.2
NCC=NC=CO: NCC=NCC=O | 0.6 | -3.7
OC=CCc1cccs1: O=CCCc1cccs1 | -36.7 | -36.0
CCCNC(O)=CCl: CCCNC(=O)CCl | -99.9 | -102.2
CCCN=C(O)CCl: CCCNC(=O)CCl | -69.4 | -70.7
N#CC(=CC=O)NO: N#CC(CC=O)N=O | 43.2 | 40.0
N#CC(C=CO)=NO: N#CC(CC=O)N=O | 68.9 | 64.7
N#CC(C=CO)N=O: N#CC(CC=O)N=O | -35.3 | -36.0
N#CC(CC=O)=NO: N#CC(CC=O)N=O | 65.3 | 64.4
NC1CCC(=CO)C1: NC1CCC(C=O)C1 | -34.7 | -33.4
NCCSC=[N+]([O-])O: NCCSC[N+](=O)[O-] | -50.2 | -47.6
OCCc1cn[nH]n1: OCCc1cnn[nH]1 | 12.5 | 11.3
OCCc1c[nH]nn1: OCCc1cnn[nH]1 | 0.9 | -0.5